# Computed conformers (gas phase, atoms numbered as in the SMILES, hydrogens last, from a machine-learned potential, ±0.4 kJ/mol)

## CCn1nnc(C[C@H](C)Cc2coc(CC(=O)c3nnno3)n2)n1

| conformer | shape | relative energy (kJ/mol) |
| --- | --- | --- |
| 1 | C1-C2-N3-N4 -109°; N5-C6-C7-C8 -92°; C6-C7-C8-C9 -175°; C7-C8-C10-C11 63°; C8-C10-C11-C12 -91° | 0.0 |
| 2 | C1-C2-N3-N4 -96°; N5-C6-C7-C8 114°; C6-C7-C8-C9 58°; C7-C8-C10-C11 57°; C8-C10-C11-C12 60° | 0.6 |
| 3 | C1-C2-N3-N4 -19°; N5-C6-C7-C8 -96°; C6-C7-C8-C9 60°; C7-C8-C10-C11 -59°; C8-C10-C11-C12 114° | 2.1 |
| 4 | C1-C2-N3-N4 106°; N5-C6-C7-C8 52°; C6-C7-C8-C9 -174°; C7-C8-C10-C11 -175°; C8-C10-C11-C12 95° | 2.2 |
| 5 | C1-C2-N3-N4 101°; N5-C6-C7-C8 81°; C6-C7-C8-C9 -168°; C7-C8-C10-C11 -168°; C8-C10-C11-C12 -120° | 3.4 |

## CCn1nnc(O)c1C#Cc1ccc(C)cn1

| conformer | shape | relative energy (kJ/mol) |
| --- | --- | --- |
| 1 | C1-C2-N3-N4 99°; N5-C6-O7-H23 0° | 0.0 |
| 2 | C1-C2-N3-N4 -102°; N5-C6-O7-H23 1° | 0.0 |
| 3 | C1-C2-N3-N4 -100°; N5-C6-O7-H23 0° | 0.7 |

## CCn1nnc([N+](=O)[O-])c1CNc1scnc1P(C)C

| conformer | shape | relative energy (kJ/mol) |
| --- | --- | --- |
| 1 | C1-C2-N3-N4 -98°; N5-C6-N7-O8 2°; C6-C10-C11-N12 -68°; C10-C11-N12-C13 -63°; C11-N12-C13-S14 -77° | 0.0 |
| 2 | C1-C2-N3-N4 -95°; N5-C6-N7-O8 15°; C6-C10-C11-N12 -79°; C10-C11-N12-C13 -173°; C11-N12-C13-S14 -113° | 12.5 |
| 3 | C1-C2-N3-N4 -89°; N5-C6-N7-O8 -168°; C6-C10-C11-N12 -102°; C10-C11-N12-C13 -176°; C11-N12-C13-S14 47° | 15.1 |
| 4 | C1-C2-N3-N4 90°; N5-C6-N7-O8 -12°; C6-C10-C11-N12 104°; C10-C11-N12-C13 177°; C11-N12-C13-S14 -46° | 15.1 |
| 5 | C1-C2-N3-N4 81°; N5-C6-N7-O8 -22°; C6-C10-C11-N12 -38°; C10-C11-N12-C13 -50°; C11-N12-C13-S14 -38°; hydrogen bond N12-H···O9 2.25 Å | 15.7 |